# Tautomeric equilibria (calculated, gas phase, 298.15 K, ±0.7 kcal/mol)

tautomer A	tautomer B	ΔH (A to B) (kcal/mol)	ΔG (A to B) (kcal/mol)
CN(C)C1(N=Cc2cnc[nH]2)CCC1Cl	CN(C)C1(N=Cc2c[nH]cn2)CCC1Cl	2.2	2.1
CN(C)C1(NC=C2C=NC=N2)CCC1Cl	CN(C)C1(N=Cc2c[nH]cn2)CCC1Cl	-5.4	-5.6